A relaxed molecule: calculated positions (Å); atoms in no particular order

C1: at (0.513, -0.118, -2.285)
H2: at (0.413, -1.011, -2.915)
H3: at (0.206, 1.227, 2.382)
Cl4: at (0.733, -0.979, 3.005)
H5: at (2.071, -0.810, -1.164)
H6: at (-2.522, -0.250, 0.470)
C7: at (-0.419, 0.028, 0.046)
H8: at (-1.581, -0.342, -1.655)
H9: at (-0.572, 0.731, 3.905)
C10: at (-0.585, -0.149, -1.271)
C11: at (-0.361, 0.444, 2.882)
N12: at (1.823, 0.029, -1.671)
N13: at (-1.596, 0.120, 2.214)
H14: at (2.529, 0.163, -2.382)
C15: at (-1.565, -0.037, 0.944)
H16: at (0.569, 0.216, 0.439)
H17: at (0.346, 0.737, -2.945)

SMILES: NC/C=C/C=N\CCl